**Calculated geometry (isolated molecules, Å, at the energy minimum)**

**C=C(CCO)[C@@H]1OCC[C@@H]1NC(=O)[C@H]1CC[C@H](O)CN1C, C15H26N2O4**

Rotational constants (GHz): 0.543, 0.194, 0.163

47
C15H26N2O4
C -3.3599 -1.1600 1.4319
H 2.0245 -1.0499 -2.6793
H 5.3821 -1.3451 1.4373
H 1.3071 2.2019 0.1294
H 3.2309 -0.1649 1.9843
H -1.7920 2.0895 -0.9578
N -1.0297 0.1695 -0.7960
C -2.7650 0.8163 -2.4263
H 4.3872 -1.5334 -1.9026
H 2.4770 -1.6071 1.3048
C 4.0579 -0.8344 0.0964
H -3.8009 1.7399 0.1577
H 0.4362 -0.2624 1.6705
C 1.3306 -0.3944 -0.7586
C 2.8877 -0.6255 1.0548
H -4.5482 -0.4022 -2.8294
H 4.5442 0.1248 -0.1131
H -2.6436 1.4861 2.7547
H 2.9651 1.8161 -0.3155
H -3.3132 1.7022 -2.7468
C 2.4391 -0.5797 -1.7871
N 1.8050 0.1995 0.5106
H -1.0872 -0.4851 -0.0258
H 2.5146 1.9402 1.3935
H 3.1916 -2.4399 -0.9847
C -3.7310 -0.3087 -2.1189
C -1.0770 0.0286 2.9036
C -2.9438 0.0783 1.1703
H 0.9325 -1.3779 -0.4873
C -2.0374 0.8753 2.0784
C -3.3402 0.7808 -0.1022
O 4.9985 -1.7420 0.6529
H -3.2072 -1.2674 -2.0477
H 2.8074 0.3983 -2.0984
C 2.1752 1.6115 0.4123
O -4.2935 0.0402 -0.8563
H -1.6323 -0.6300 3.5702
H -2.0081 0.5766 -3.1680
H -1.4531 1.5801 1.4792
H -4.0300 -1.6615 0.7502
H -3.0449 -1.6872 2.3201
C 3.5593 -1.4330 -1.2017
H -0.4721 0.6871 3.5342
O -0.2563 -0.8012 2.1061
C 0.1881 0.4518 -1.3111
O 0.3720 1.3344 -2.1369
C -2.1470 1.0639 -1.0520

**C=C(CCO)c1ncnc2c1C[C@@H](OC)N2, C11H15N3O2**

Rotational constants (GHz): 1.017, 0.345, 0.295

31
C11H15N3O2
C -0.3910 0.4095 -0.4932
C -3.6480 0.3189 -1.4908
O -3.0535 0.2781 -2.7645
N 3.0888 0.4386 0.1593
C 2.7455 0.2133 1.5530
H 1.2592 -2.0569 1.4452
C 0.7608 0.2469 -2.4795
C 1.9736 0.4025 -0.6257
H -2.8405 1.1748 1.7924
C -1.8841 1.1617 1.2877
C -1.7048 0.4230 0.1849
H 2.6940 -3.0600 1.7281
H 2.5581 -2.1162 0.2335
N 1.9889 0.2879 -1.9441
H 0.7164 0.1627 -3.5573
H 3.3501 0.8393 2.2022
H -2.4696 -1.3328 -0.7974
H -1.1051 1.7931 1.6884
C 1.2472 0.6012 1.5986
H 0.6908 -0.0341 2.2856
H -3.8369 1.3515 -1.1736
O 3.0277 -1.0935 1.9885
H -3.5218 -0.6177 0.4226
C 0.8153 0.4902 0.1654
H 1.1638 1.6292 1.9541
C 2.3396 -2.1266 1.3029
C -2.8384 -0.3871 -0.3964
H -2.0923 0.3443 -2.6327
N -0.4010 0.2815 -1.8472
H -4.6135 -0.1802 -1.5798
H 3.9808 0.1567 -0.2101

**C=C(CCc1ccccc1)c1ncn(B(O)O)c1/C(Cl)=N/O, C14H15BClN3O3**

Rotational constants (GHz): 0.387, 0.211, 0.181

37
C14H15BClN3O3
Cl -1.8866 0.5161 0.8110
O -0.3692 4.3797 -1.4785
C -2.1316 -3.0967 0.8929
C 0.4524 1.6397 -0.0187
C 1.3536 -0.3132 1.4110
H 1.9329 -3.3402 -0.1651
C 2.1908 1.7028 -1.3560
C -0.7361 -2.1511 -1.3054
C -2.8236 -2.7496 -0.2640
C 0.8360 -0.0072 2.6053
H -3.8996 -2.8438 -0.3033
C -2.1199 -2.2796 -1.3660
O 1.2740 3.7096 -3.0288
C 1.4688 -2.3524 -0.1109
C 1.3657 0.6614 0.3159
H -2.6704 -3.4633 1.7558
H -0.7375 4.1493 -0.6084
C -0.7482 -2.9733 0.9441
H 1.8801 -2.2714 2.0209
H -0.2241 -3.2444 1.8515
H -0.1931 -1.7703 -2.1615
C -0.8846 1.8786 0.5224
C 2.0037 -1.6427 1.1385
N 1.0003 2.3324 -1.1031
H -2.6471 -2.0031 -2.2685
N -1.2962 3.0730 0.7331
H 1.7966 -1.8042 -0.9938
O -2.6053 3.1396 1.1827
H 3.0751 -1.4871 0.9995
H 1.0071 4.5218 -3.4622
H 0.4263 0.9714 2.8150
H -2.7331 4.0826 1.3191
H 0.8190 -0.7357 3.4042
B 0.5835 3.5188 -1.8732
H 2.8267 2.0347 -2.1576
N 2.4439 0.7143 -0.5438
C -0.0303 -2.4963 -0.1539

**C=C(CCl)[C@@H]1CC[C@@]2(N)C[C@@H](O)C[C@H]2C1, C12H20ClNO**

Rotational constants (GHz): 0.866, 0.332, 0.279

35
C12H20ClNO
H 2.2778 -2.5800 2.1097
C -1.1223 1.1965 -0.3497
H -1.5725 1.3312 1.7420
H 1.7219 1.3360 -2.1280
H 0.9048 -1.3707 -1.5961
C -0.3821 -3.5915 0.6470
H -0.8074 -1.5216 -1.2259
H 1.9789 -4.2038 1.4466
H -0.4284 -0.7711 2.4364
H -3.1395 1.1711 -0.0097
H 1.1025 4.1909 0.3895
N -2.4736 0.7115 -0.6189
H -1.3774 -3.2984 0.3416
H 1.3667 -0.7281 0.7394
H -1.4104 2.9265 -1.5891
C 1.1306 1.3883 -1.2156
C -0.8725 2.6778 -0.6701
C 0.4193 -1.2222 0.5022
C 0.1007 -0.9700 -0.9751
H 0.8352 3.4880 -1.7499
O 1.3530 3.2785 0.2321
H -0.5335 0.5801 -2.3006
H 1.7795 1.0866 -0.3938
H -0.2129 -4.6410 0.8451
C 1.9491 -3.1395 1.2367
C 0.6387 2.8136 -0.9137
H -1.2226 3.3510 0.1154
H -1.6188 -1.0943 1.1817
Cl 3.1952 -2.8266 -0.0260
C -0.7914 0.8926 1.1133
C -0.6669 -0.6015 1.3844
H -2.7417 0.9349 -1.5699
C 0.6002 -2.6967 0.7771
H 0.1391 1.3971 1.3799
C -0.1193 0.5047 -1.2879

**C=C(CN)[C@@H](S)c1nnsn1, C5H8N4S2**

Rotational constants (GHz): 1.160, 0.642, 0.510

19
C5H8N4S2
N 2.5276 2.2528 -0.1469
C 1.1385 0.8090 0.7742
C -1.3481 0.2793 -0.7924
H -0.7549 -1.9800 -2.1099
H 0.5536 -2.6230 -0.9682
C -0.3290 -0.7764 -0.4503
H -1.7859 0.0405 -1.7658
C -0.1624 -1.8537 -1.2143
H -0.8531 1.2480 -0.8916
N -2.3245 0.3947 0.2918
H -2.9150 1.2029 0.1548
S 1.6155 -1.7890 1.3461
H -0.2823 -0.4458 1.6503
N 1.0044 1.7406 1.6970
N 1.9874 1.0853 -0.2680
C 0.4332 -0.5114 0.8310
S 1.9665 2.9591 1.2435
H 2.4561 -1.6153 0.3182
H -2.9276 -0.4176 0.3002

**C=C(CN)[C@@]1(NC)C[C@@H](F)C[C@@H]2C[C@H]3C[C@@H](C)CC[C@@]3(C(C)=O)[C@H]21, C20H33FN2O**

Rotational constants (GHz): 0.334, 0.214, 0.170

57
C20H33FN2O
C 0.7308 -0.5854 -0.4396
H -3.0582 1.0212 -2.4394
H -2.2053 2.5446 1.3919
H -1.2332 -1.2373 4.0145
H -0.7508 -0.3340 -3.5052
H 1.4465 0.8906 -2.8703
C 1.7415 -0.1613 -2.7850
H -1.0367 2.4943 0.0910
H -3.9261 1.6262 0.0446
H -0.0529 -2.2714 3.6165
C -2.7060 0.6750 -1.4672
H 4.0365 1.2913 -3.2995
C 4.2221 0.2522 -3.0202
H 1.7752 -0.5616 -3.8015
H 0.6026 2.1136 3.5921
H -0.3618 -2.9979 1.1025
H 1.0946 -0.7756 2.3352
O 2.3035 -1.9341 0.7666
H 3.4429 1.5067 -0.9510
C -0.7674 -0.2413 -0.1456
N -0.6044 -1.4990 3.2644
C 0.2980 -0.3780 2.9589
H 5.1846 0.2120 -2.5093
C -2.9668 1.7745 -0.4468
H -3.9720 -0.3184 2.9891
H -0.6794 1.2827 -1.6683
H 0.9097 -3.9624 0.3321
H -2.6417 0.7492 3.4772
C -1.2308 0.3541 -1.4837
H 1.7744 0.7394 0.9044
H -0.3228 -3.1293 -0.6535
C -1.8421 1.9345 0.5673
C 1.2083 -1.8588 0.2442
H 3.7582 0.0118 -0.0862
H -2.1623 -1.0737 1.8502
C 0.2995 -3.0686 0.2368
C 3.0767 0.4892 -0.7870
C -0.7310 -0.6781 -2.4702
H -3.8276 1.2827 2.2866
C -3.2575 0.4206 2.6308
C -0.0410 2.0136 2.7276
H 4.2992 -0.3351 -3.9357
C 1.6751 0.5911 -0.1679
H 3.2904 -1.3210 -1.9176
H 1.1838 1.4895 -0.5491
H 0.9550 -2.0031 -2.1177
H 0.7864 0.0153 3.8553
H -0.3781 2.9303 2.2702
H -1.3507 -1.5766 -2.4044
H -3.2723 -0.2160 -1.1932
N -2.5053 -0.1749 1.5330
C -0.3484 0.7995 2.2561
C 0.7026 -0.9471 -1.9915
H -1.2930 -1.1967 -0.0716
C -1.3118 0.5891 1.0827
C 3.1067 -0.2609 -2.1230
F -3.0672 3.0031 -1.1208